# Conformers of C=CO[C@@H](/C=C/c1ccc(Cl)cc1)OC(F)(F)F (calculated, gas phase, atoms numbered as in the SMILES, hydrogens last, machine-learned potential, ±0.1 kcal/mol)

| conformer | shape | ΔE (kcal/mol) |
| --- | --- | --- |
| 1 | C1-C2-O3-C4 175°; C2-O3-C4-C5 170°; O3-C4-C5-C6 -130°; C5-C6-C7-C8 -11°; O3-C4-O14-C15 137° | 0.00 |
| 2 | C1-C2-O3-C4 173°; C2-O3-C4-C5 -63°; O3-C4-C5-C6 -18°; C5-C6-C7-C8 170°; O3-C4-O14-C15 81° | 0.05 |
| 3 | C1-C2-O3-C4 174°; C2-O3-C4-C5 166°; O3-C4-C5-C6 -7°; C5-C6-C7-C8 -1°; O3-C4-O14-C15 133° | 0.23 |
| 4 | C1-C2-O3-C4 -17°; C2-O3-C4-C5 92°; O3-C4-C5-C6 -5°; C5-C6-C7-C8 5°; O3-C4-O14-C15 90° | 0.38 |
| 5 | C1-C2-O3-C4 10°; C2-O3-C4-C5 163°; O3-C4-C5-C6 -3°; C5-C6-C7-C8 163°; O3-C4-O14-C15 -77° | 0.43 |